# Calculated deprotonation enthalpies (gas phase, 298.15 K, from a machine-learned potential, ±0.5 kcal/mol)

## COC(C[N+](=O)[O-])(OC)C(C)C

ion formed: atom; deprotonation enthalpy (kcal/mol)
COC([CH-][N+](=O)[O-])(OC)C(C)C: C; 350.4

## NCC1CCN(Br)C1

[NH-]CC1CCN(Br)C1: N; 385.7

## NC(=O)CCCCCBr

[NH-]C(=O)CCCCCBr: N; 352.9
NC(=O)[CH-]CCCCBr: C; 365.4